Bond dissociation enthalpies of C=CC(SC#N)C(F)F (calculated, gas phase, 298.15 K, ±2 kJ/mol)

bond: radicals formed; bond dissociation enthalpy (kJ/mol)
C-S: C=C[CH]C(F)F + N#C[S]; 228.3
C-C: C=C[CH]SC#N + F[CH]F; 317.3
C-H: C=C[C](SC#N)C(F)F + [H] (hydrogen atom); 357.7
C-C: [CH]=C (vinyl radical) + N#CS[CH]C(F)F; 407.4
C-S: C=CC([S])C(F)F + [C]#N; 419.2
C-H: C=CC(SC#N)[C](F)F + [H] (hydrogen atom); 422.3
C-H: C=[C]C(SC#N)C(F)F + [H] (hydrogen atom); 453.7
C-H: [CH]=CC(SC#N)C(F)F + [H] (hydrogen atom); 467.9
C-F: C=CC([CH]F)SC#N + [F] (fluorine atom); 492.4